**Geometry (computed, gas phase, Å, at the energy minimum)**

30
C12H17N
H -0.55 1.98 -2.41
N -0.22 0.79 -0.70
H 1.65 2.65 -1.75
C -0.27 -2.21 -0.64
C -0.77 -3.89 1.01
H -2.67 -1.12 1.48
H -1.26 2.63 -0.91
H 1.37 2.92 1.15
H 3.48 2.29 -0.07
H 0.66 0.24 1.13
C 2.74 1.55 0.23
C 0.90 2.82 -0.98
H -2.28 -3.36 2.45
H 0.75 3.90 -0.90
C -1.22 -1.35 -0.08
C -0.05 -3.47 -0.10
C -0.39 2.09 -1.33
H 0.69 -4.12 -0.55
C 1.36 2.18 0.35
C -1.45 0.02 -0.67
C -1.94 -1.78 1.03
H 3.06 1.12 1.18
H -0.60 -4.87 1.43
C -1.72 -3.04 1.58
C 0.28 1.13 0.63
H -1.81 -0.08 -1.70
H 2.72 0.76 -0.52
H 0.29 -1.87 -1.50
H -2.23 0.54 -0.10
H -0.53 1.55 1.25

Structure: C[C@H]1CCN(Cc2ccccc2)C1